Deprotonation enthalpies of CNC=CC(C)(F)P(CCl)c1ccccc1 (computed, gas phase, 298.15 K, ±0.6 kcal/mol):

ion formed: atom, deprotonation enthalpy (kcal/mol)
C[N-]C=CC(C)(F)P(CCl)c1ccccc1: N, 353.8